Computed reaction thermochemistry (gas phase, 298.15 K, ±1 kcal/mol)

reaction: heat of reaction (kcal/mol)
- CC(C)(C)c1ccc2ccc(C(F)(F)F)cc2n1 + chlorine (ClCl) -> CC(C)(C)c1ccc2c(Cl)cc(C(F)(F)F)cc2n1 + hydrogen chloride (Cl): -28.6
- CC(C)(C)c1ccc2ccc(C(F)(F)F)cc2n1 + chlorine (ClCl) -> CC(C)(C)c1nc2cc(C(F)(F)F)ccc2cc1Cl + hydrogen chloride (Cl): -24.8